Calculated reaction enthalpies from bond strengths (gas phase, 298.15 K, bond dissociation enthalpies in kcal/mol, from a machine-learned potential, ±0.6 kcal/mol)

COCOC(=O)OCOC(F)(F)F + hydrogen peroxide, OO -> COCOC(=O)O + OOCOC(F)(F)F; broken C-O in COCOC(=O)OCOC(F)(F)F 98.2, O-O in hydrogen peroxide, OO 50.1; formed C-O in COCOC(=O)O 110.9, O-O in OOCOC(F)(F)F 44.1; ΔH 148.3 - 155.0 = -6.7 kcal/mol

OC1CCCC(C(F)(F)F)N1 + hydrogen bromide, Br -> FC(F)(F)C1CCCC(Br)N1 + water, O; broken C-O in OC1CCCC(C(F)(F)F)N1 93.7, Br-H in hydrogen bromide, Br 87.2; formed C-Br in FC(F)(F)C1CCCC(Br)N1 69.8, O-H in water, O 118.6; ΔH 180.9 - 188.4 = -7.5 kcal/mol

C=C(O)CC#CC + chlorine, ClCl -> C=C(O)Cl + CC#CCCl; broken C-C in C=C(O)CC#CC 89.9, Cl-Cl in chlorine, ClCl 57.8; formed C-Cl in C=C(O)Cl 93.8, C-Cl in CC#CCCl 70.1; ΔH 147.7 - 163.9 = -16.2 kcal/mol

COC(=O)c1c[nH]c2cc(C(N)=O)ccc12 + hydrogen peroxide, OO -> COC(=O)c1c[nH]c2cc(O)ccc12 + NC(=O)O; broken C-C in COC(=O)c1c[nH]c2cc(C(N)=O)ccc12 101.9, O-O in hydrogen peroxide, OO 50.1; formed C-O in COC(=O)c1c[nH]c2cc(O)ccc12 111.2, C-O in NC(=O)O 109.2; ΔH 152.0 - 220.4 = -68.4 kcal/mol

C=CCC(Cl)CC + chlorine, ClCl -> C=CCC(Cl)CCCl + hydrogen chloride, Cl; broken C-H in C=CCC(Cl)CC 101.8, Cl-Cl in chlorine, ClCl 57.8; formed C-Cl in C=CCC(Cl)CCCl 85.5, H-Cl in hydrogen chloride, Cl 103.0; ΔH 159.6 - 188.5 = -28.9 kcal/mol

CC(=O)CN(C)C(=O)CP(C)C + hydrogen chloride, Cl -> CN(CCl)C(=O)CP(C)C + acetaldehyde, CC=O; broken C-C in CC(=O)CN(C)C(=O)CP(C)C 76.9, Cl-H in hydrogen chloride, Cl 103.0; formed C-Cl in CN(CCl)C(=O)CP(C)C 79.4, C-H in acetaldehyde, CC=O 89.1; ΔH 179.9 - 168.5 = 11.4 kcal/mol